Computed conformers (isolated molecules, atoms numbered as in the SMILES, hydrogens last, ±0.1 kcal/mol)

CC(C)CC(=N)c1ccc(Cl)cc1:

conformer: shape | ΔE (kcal/mol)
- 1: C1-C2-C4-C5 62°; C2-C4-C5-N6 -109°; C4-C5-C7-C8 -165° | 0.00
- 2: C1-C2-C4-C5 -59°; C2-C4-C5-N6 119°; C4-C5-C7-C8 -37° | 0.96
- 3: C1-C2-C4-C5 63°; C2-C4-C5-N6 72°; C4-C5-C7-C8 12° | 1.30

CN(CC1CC1)C(=O)CC1CCC1:

- 1: C1-N2-C3-C4 70°; N2-C3-C4-C5 78°; C1-N2-C7-O8 -172°; N2-C7-C9-C10 -176°; C7-C9-C10-C11 68° | 0.00
- 2: C1-N2-C3-C4 -68°; N2-C3-C4-C5 -147°; C1-N2-C7-O8 170°; N2-C7-C9-C10 -175°; C7-C9-C10-C11 175° | 0.08
- 3: C1-N2-C3-C4 -71°; N2-C3-C4-C5 -144°; C1-N2-C7-O8 172°; N2-C7-C9-C10 81°; C7-C9-C10-C11 162° | 0.28
- 4: C1-N2-C3-C4 73°; N2-C3-C4-C5 146°; C1-N2-C7-O8 -173°; N2-C7-C9-C10 -82°; C7-C9-C10-C11 -165° | 0.29
- 5: C1-N2-C3-C4 -76°; N2-C3-C4-C5 87°; C1-N2-C7-O8 169°; N2-C7-C9-C10 178°; C7-C9-C10-C11 -174° | 0.34